Conformers (computed, gas phase, atoms numbered as in the SMILES, hydrogens last, ±0.1 kcal/mol)

**C[C@H]1CCC[C@H](F)O1**

conformer	shape	energy above the lowest (kcal/mol)
1	C1 on C2 equatorial; F7 on C6 axial	0.00
2	differs in other angles	3.89
3	C1 on C2 axial; F7 on C6 equatorial	5.36

**C[C@H]1CCC[C@@H](F)O1**

conformer	shape	energy above the lowest (kcal/mol)
1	C1 on C2 equatorial; F7 on C6 equatorial	0.00
2	differs in other angles	2.54
3	differs in other angles	5.84

**C[C@H]1CCC[C@H](N)O1**

conformer	shape	energy above the lowest (kcal/mol)
1	C5-C6-N7-H20 -176°; C1 on C2 equatorial; N7 on C6 axial	0.00
2	C5-C6-N7-H20 54°; C1 on C2 equatorial; N7 on C6 axial	0.94
3	C5-C6-N7-H20 46°	4.35
4	C5-C6-N7-H20 -180°; C1 on C2 axial; N7 on C6 equatorial	4.41

**CC[C@H]1CCC[C@H](Br)O1**

conformer	shape	energy above the lowest (kcal/mol)
1	C1-C2-C3-C4 176°; C2 on C3 equatorial; Br8 on C7 axial	0.00
2	C1-C2-C3-C4 -62°; C2 on C3 equatorial; Br8 on C7 axial	0.85
3	C1-C2-C3-C4 174°	3.96
4	C1-C2-C3-C4 -67°	5.14
5	C1-C2-C3-C4 -177°; C2 on C3 axial; Br8 on C7 equatorial	6.16

**CC[C@H]1CCC[C@H](C#N)O1**

conformer	shape	energy above the lowest (kcal/mol)
1	C1-C2-C3-C4 176°; C2 on C3 equatorial; C8 on C7 axial	0.00
2	C1-C2-C3-C4 -61°; C2 on C3 equatorial; C8 on C7 axial	0.89
3	C1-C2-C3-C4 -178°; C2 on C3 axial; C8 on C7 equatorial	3.63
4	C1-C2-C3-C4 67°; C2 on C3 axial; C8 on C7 equatorial	4.28
5	C1-C2-C3-C4 174°	4.88

**CC[C@H]1CCC[C@@H](C#N)O1**

conformer	shape	energy above the lowest (kcal/mol)
1	C1-C2-C3-C4 177°; C2 on C3 equatorial; C8 on C7 equatorial	0.00
2	C1-C2-C3-C4 64°; C2 on C3 equatorial; C8 on C7 equatorial	0.56
3	C1-C2-C3-C4 -61°; C2 on C3 equatorial; C8 on C7 equatorial	0.86
4	C1-C2-C3-C4 -180°; C2 on C3 axial; C8 on C7 axial	2.49
5	C1-C2-C3-C4 -180°	5.13